Computed bond dissociation enthalpies of CSC(=NO)c1cc(OC2CCNC2)c(C(N)=O)cc1[N+](=O)[O-] (gas phase, 298.15 K, some bonds left out, ±0.8 kcal/mol):

bond	radicals formed	bond dissociation enthalpy (kcal/mol)
C-S	[CH3] + NC(=O)c1cc([N+](=O)[O-])c(C([S])=NO)cc1OC1CCNC1	71.5
C-S	C[S] + NC(=O)c1cc([N+](=O)[O-])c([C]=NO)cc1OC1CCNC1	77.4
N-O	CSC(=[N])c1cc(OC2CCNC2)c(C(N)=O)cc1[N+](=O)[O-] + [OH]	62.0
C-C	CS[C]=NO + NC(=O)c1cc([N+](=O)[O-])[c]cc1OC1CCNC1	107.1
C-O	CSC(=NO)c1c[c]c(C(N)=O)cc1[N+](=O)[O-] + [O]C1CCNC1	101.2
C-O	CSC(=NO)c1cc([O])c(C(N)=O)cc1[N+](=O)[O-] + [CH]1CCNC1	67.6
C-C	CSC(=NO)c1cc(OC2CCNC2)[c]cc1[N+](=O)[O-] + N[C]=O	102.9
C-N	CSC(=NO)c1cc(OC2CCNC2)c([C]=O)cc1[N+](=O)[O-] + [NH2]	100.6
C-H	[CH2]SC(=NO)c1cc(OC2CCNC2)c(C(N)=O)cc1[N+](=O)[O-] + [H]	96.0
O-H	CSC(=N[O])c1cc(OC2CCNC2)c(C(N)=O)cc1[N+](=O)[O-] + [H]	84.5
C-H	CSC(=NO)c1[c]c(OC2CCNC2)c(C(N)=O)cc1[N+](=O)[O-] + [H]	112.5
C-H	CSC(=NO)c1cc(O[C]2CCNC2)c(C(N)=O)cc1[N+](=O)[O-] + [H]	97.0
C-H	CSC(=NO)c1cc(OC2[CH]CNC2)c(C(N)=O)cc1[N+](=O)[O-] + [H]	98.4
C-H	CSC(=NO)c1cc(OC2C[CH]NC2)c(C(N)=O)cc1[N+](=O)[O-] + [H]	90.9
N-H	CSC(=NO)c1cc(OC2CC[N]C2)c(C(N)=O)cc1[N+](=O)[O-] + [H]	92.1
C-H	CSC(=NO)c1cc(OC2[CH]NCC2)c(C(N)=O)cc1[N+](=O)[O-] + [H]	89.0
N-H	CSC(=NO)c1cc(OC2CCNC2)c(C([NH])=O)cc1[N+](=O)[O-] + [H]	112.7
C-H	CSC(=NO)c1cc(OC2CCNC2)c(C(N)=O)[c]c1[N+](=O)[O-] + [H]	118.0